Reaction enthalpies from bond strengths (calculated, gas phase, 298.15 K, bond dissociation enthalpies in kJ/mol, machine-learned potential, ±2 kJ/mol):

CC#CCC(N)C(F)F + [H][H] (hydrogen) -> NCC(F)F + CC#CC; broken C-C in CC#CCC(N)C(F)F 305.2, H-H in [H][H] (hydrogen) 435.4; formed C-H in NCC(F)F 389.7, C-H in CC#CC 379.9; ΔH 740.6 - 769.6 = -29.0 kJ/mol

COC(=O)CC(N)(O)C1CO1 + [H][H] (hydrogen) -> C1CO1 (ethylene oxide) + COC(=O)CC(N)O; broken C-C in COC(=O)CC(N)(O)C1CO1 386.8, H-H in [H][H] (hydrogen) 435.4; formed C-H in C1CO1 (ethylene oxide) 434.8, C-H in COC(=O)CC(N)O 393.4; ΔH 822.2 - 828.2 = -6.0 kJ/mol

CCC(=O)C=CCBr + O (water) -> O=C(O)C=CCBr + CC (ethane); broken C-C in CCC(=O)C=CCBr 351.2, O-H in O (water) 496.4; formed C-O in O=C(O)C=CCBr 455.8, C-H in CC (ethane) 422.8; ΔH 847.6 - 878.6 = -31.0 kJ/mol